Computed reaction enthalpies from bond strengths (gas phase, 298.15 K, bond dissociation enthalpies in kcal/mol, ±0.4 kcal/mol)

C=CBr + hydrogen fluoride, F → C=C(F)Br + hydrogen, [H][H]; broken C-H in C=CBr 108.3, F-H in hydrogen fluoride, F 136.3; formed C-F in C=C(F)Br 119.8, H-H in hydrogen, [H][H] 104.1; ΔH 244.6 - 223.9 = 20.7 kcal/mol

acrylonitrile, C=CC#N + ammonia, N → C=CN + hydrogen cyanide, C#N; broken C-C in acrylonitrile, C=CC#N 131.2, N-H in ammonia, N 107.2; formed C-N in C=CN 102.1, C-H in hydrogen cyanide, C#N 126.3; ΔH 238.4 - 228.4 = 10.0 kcal/mol

vinylcyclobutane, C=CC1CCC1 + hydrogen sulfide, S → C=C(S)C1CCC1 + hydrogen, [H][H]; broken C-H in vinylcyclobutane, C=CC1CCC1 107.2, S-H in hydrogen sulfide, S 90.9; formed C-S in C=C(S)C1CCC1 84.6, H-H in hydrogen, [H][H] 104.1; ΔH 198.1 - 188.7 = 9.4 kcal/mol

C=CC=CB(O)O + methane, C → C=CC(C)=CB(O)O + hydrogen, [H][H]; broken C-H in C=CC=CB(O)O 99.0, C-H in methane, C 104.7; formed C-C in C=CC(C)=CB(O)O 88.7, H-H in hydrogen, [H][H] 104.1; ΔH 203.7 - 192.8 = 10.9 kcal/mol

C=CC=CBr + chlorine, ClCl → C=C(Cl)C=CBr + hydrogen chloride, Cl; broken C-H in C=CC=CBr 100.7, Cl-Cl in chlorine, ClCl 57.8; formed C-Cl in C=C(Cl)C=CBr 84.6, H-Cl in hydrogen chloride, Cl 103.0; ΔH 158.5 - 187.6 = -29.1 kcal/mol